Calculated tautomeric equilibria (isolated molecules, 298.15 K, ±0.02 eV):

| tautomer A | tautomer B | ΔH (A to B) (eV) | ΔG (A to B) (eV) | B at equilibrium (%) |
| --- | --- | --- | --- | --- |
| C=C(O)OC1CCN([N+](=O)[O-])CC1 | CC(=O)OC1CCN([N+](=O)[O-])CC1 | -1.135 | -1.169 | >99 |
| Cc1cnc(C(C)(C)C)[nH]1 | Cc1c[nH]c(C(C)(C)C)n1 | -0.024 | -0.023 | 71 |
| C=C(O)c1ccncc1C1CC1 | CC(=O)c1ccncc1C1CC1 | -0.457 | -0.471 | >99 |